**Calculated isomers (gas phase, 298.15 K)**

C16H22N2O2 (±0.3 kcal/mol):

| isomer | relative enthalpy (kcal/mol) |
| --- | --- |
| C[C@H](c1cnccn1)[C@@]12CCCC[C@H]1C[C@@H](C(=O)O)C2 | 5.8 |
| C[C@H](c1cnccn1)[C@]12CCCC[C@@H]1C[C@@H](C(=O)O)C2 | 3.8 |
| C[C@H](c1cnccn1)[C@]12CCCC[C@H]1C[C@@H](C(=O)O)C2 | 0.4 |
| C[C@H](c1cnccn1)[C@@]12CCCC[C@@H]1C[C@H](C(=O)O)C2 | 0.0 |

C7H11NO3 (±0.2 kcal/mol):

| isomer | relative enthalpy (kcal/mol) |
| --- | --- |
| CCCC(=O)/N=C\CC(=O)O | 0.1 |
| CCCC(=O)/N=C/CC(=O)O | 0.0 |

C9H5N5O2S (±0.7 kcal/mol):

| isomer | relative enthalpy (kcal/mol) |
| --- | --- |
| C#Cc1nc(C(C)=O)sc1/C=N/c1nnon1 | 111.2 |
| NC(=O)c1nccnc1OC#Cc1nncs1 | 72.8 |
| O=C(Nc1ncno1)c1cccc2nsnc12 | 18.9 |
| O=C(Oc1cnc2[nH]cnc2c1)c1ncns1 | 0.0 |

C13H17FO2 (±0.3 kcal/mol):

| isomer | relative enthalpy (kcal/mol) |
| --- | --- |
| O[C@H](Cc1ccc(F)cc1)[C@H](O)C1CCC1 | 0.1 |
| O[C@@H](C1CCC1)[C@H](O)Cc1ccc(F)cc1 | 0.0 |

C11H10N2O2 (±0.2 kcal/mol):

| isomer | relative enthalpy (kcal/mol) |
| --- | --- |
| C=C/N=C\C=C/c1ccc([N+](=O)[O-])cc1 | 7.3 |
| C=C/N=C\C=C\c1ccc([N+](=O)[O-])cc1 | 4.4 |
| C=C/N=C/C=C\c1ccc([N+](=O)[O-])cc1 | 3.1 |
| C=C/N=C/C=C/c1ccc([N+](=O)[O-])cc1 | 0.0 |

C9H11NO5 (±0.2 kcal/mol):

| isomer | relative enthalpy (kcal/mol) |
| --- | --- |
| CC(=O)C[C@H]1C(=O)NC(=O)[C@H]1CC(=O)O | 2.0 |
| CC(=O)C[C@H]1C(=O)NC(=O)[C@@H]1CC(=O)O | 0.0 |